## Proton affinities (computed, gas phase, 298.15 K, ±2 kJ/mol)

### N#CC(=C=O)CCF

ion formed	atom	proton affinity (kJ/mol)
[NH+]#CC(=C=O)CCF	N	810
N#CC(=C=[OH+])CCF	O	631

### CC(=O)OC1OC1S(C)=O

ion formed	atom	proton affinity (kJ/mol)
CC(=O)OC1OC1S(C)=[OH+]	O	874

### CNc1csc(F)n1

ion formed	atom	proton affinity (kJ/mol)
CNc1csc(F)[nH+]1	N	877
C[NH2+]c1csc(F)n1	N	876

### NCc1cc(C=O)cc(C(CCCO)n2cnnc2)n1

ion formed	atom	proton affinity (kJ/mol)
NCc1cc(C=O)cc(C(CCCO)n2cn[nH+]c2)n1	N	989
[NH3+]Cc1cc(C=O)cc(C(CCCO)n2cnnc2)n1	N	974
NCc1cc(C=O)cc(C(CCCO)n2cnnc2)[nH+]1	N	952
NCc1cc(C=[OH+])cc(C(CCCO)n2cnnc2)n1	O	818